Conformers, computed (gas phase, atoms numbered as in the SMILES, hydrogens last, from a machine-learned potential, ±0.1 kcal/mol):

**O=C(CCl)CC(F)(F)F**

conformer: shape | energy above the lowest (kcal/mol)
- 1: O1-C2-C3-Cl4 126°; O1-C2-C5-C6 114°; C2-C5-C6-F7 -52° | 0.00
- 2: O1-C2-C3-Cl4 -123°; O1-C2-C5-C6 -100°; C2-C5-C6-F7 178° | 0.08
- 3: O1-C2-C3-Cl4 -148°; O1-C2-C5-C6 -11°; C2-C5-C6-F7 -58° | 0.44
- 4: O1-C2-C3-Cl4 0°; O1-C2-C5-C6 1°; C2-C5-C6-F7 61° | 2.11

**CC(=O)O[C@H](CO)C(F)F**

- 1: C1-C2-O4-C5 -176°; C2-O4-C5-C6 -93°; O4-C5-C6-O7 -59°; C5-C6-O7-H17 64°; O4-C5-C8-F9 -63° | 0.00
- 2: C1-C2-O4-C5 -176°; C2-O4-C5-C6 -69°; O4-C5-C6-O7 102°; C5-C6-O7-H17 -53°; O4-C5-C8-F9 -55°; hydrogen bond O7-H···O3 1.97 Å | 0.78
- 3: C1-C2-O4-C5 177°; C2-O4-C5-C6 -159°; O4-C5-C6-O7 164°; C5-C6-O7-H17 65°; O4-C5-C8-F9 177° | 1.08
- 4: C1-C2-O4-C5 175°; C2-O4-C5-C6 -156°; O4-C5-C6-O7 72°; C5-C6-O7-H17 -175°; O4-C5-C8-F9 67° | 1.28
- 5: C1-C2-O4-C5 -175°; C2-O4-C5-C6 -140°; O4-C5-C6-O7 66°; C5-C6-O7-H17 -65°; O4-C5-C8-F9 -54° | 1.62

**O=C(OCCl)OC[N+](=O)[O-]**

- 1: O1-C2-O3-C4 -3°; C2-O3-C4-Cl5 -84°; O1-C2-O6-C7 -7°; C2-O6-C7-N8 -79°; O6-C7-N8-O9 -173° | 0.00
- 2: O1-C2-O3-C4 -4°; C2-O3-C4-Cl5 -83°; O1-C2-O6-C7 5°; C2-O6-C7-N8 79°; O6-C7-N8-O9 176° | 0.59
- 3: O1-C2-O3-C4 1°; C2-O3-C4-Cl5 -178°; O1-C2-O6-C7 -8°; C2-O6-C7-N8 -79°; O6-C7-N8-O9 -173° | 2.07

**C#C[C@@]1(O)CN[C@](O)(CO)NC1**

- 1: C2-C3-O4-H14 -148°; N6-C7-O8-H18 -74°; N6-C7-C9-O10 65°; C7-C9-O10-H21 -56°; C2 on C3 equatorial; O4 on C3 axial; O8 on C7 axial; C9 on C7 equatorial; hydrogen bond O4-H···N11 2.21 Å; hydrogen bond O8-H···O10 2.23 Å | 0.00
- 2: C2-C3-O4-H14 -71°; N6-C7-O8-H18 -76°; N6-C7-C9-O10 64°; C7-C9-O10-H21 -55°; C2 on C3 equatorial; O4 on C3 axial; O8 on C7 axial; C9 on C7 equatorial; hydrogen bond O8-H···O10 2.21 Å | 1.20
- 3: C2-C3-O4-H14 41°; N6-C7-O8-H18 -76°; N6-C7-C9-O10 64°; C7-C9-O10-H21 -56°; C2 on C3 equatorial; O4 on C3 axial; O8 on C7 axial; C9 on C7 equatorial; hydrogen bond O8-H···O10 2.21 Å | 1.83
- 4: C2-C3-O4-H14 -150°; N6-C7-O8-H18 -166°; N6-C7-C9-O10 176°; C7-C9-O10-H21 -170°; C2 on C3 equatorial; O4 on C3 axial; O8 on C7 axial; C9 on C7 equatorial; hydrogen bond O4-H···N11 2.18 Å; hydrogen bond O8-H···O10 2.24 Å | 3.19
- 5: C2-C3-O4-H14 -44°; N6-C7-O8-H18 -48°; N6-C7-C9-O10 -180°; C7-C9-O10-H21 27°; C2 on C3 equatorial; O4 on C3 axial; O8 on C7 axial; C9 on C7 equatorial; hydrogen bond O10-H···N11 2.21 Å | 3.52

**C#C[C@@]1(O)CN[C@@](O)(CO)NC1**

- 1: C2-C3-O4-H14 43°; N6-C7-O8-H18 -160°; N6-C7-C9-O10 -61°; C7-C9-O10-H21 -54°; C2 on C3 axial; O4 on C3 equatorial; O8 on C7 axial; C9 on C7 equatorial | 0.00
- 2: C2-C3-O4-H14 -180°; N6-C7-O8-H18 162°; N6-C7-C9-O10 -174°; C7-C9-O10-H21 -57°; C2 on C3 axial; O4 on C3 equatorial; O8 on C7 axial; C9 on C7 equatorial; hydrogen bond O8-H···O10 2.20 Å | 0.52
- 3: C2-C3-O4-H14 151°; N6-C7-O8-H18 -168°; N6-C7-C9-O10 -54°; C7-C9-O10-H21 -57°; C2 on C3 equatorial; O4 on C3 axial; O8 on C7 equatorial; C9 on C7 axial; hydrogen bond O4-H···N6 2.17 Å | 1.15
- 4: C2-C3-O4-H14 -166°; N6-C7-O8-H18 160°; N6-C7-C9-O10 -171°; C7-C9-O10-H21 -59°; hydrogen bond O4-H···O8 1.93 Å; hydrogen bond O8-H···O10 2.16 Å | 1.32
- 5: C2-C3-O4-H14 169°; N6-C7-O8-H18 49°; N6-C7-C9-O10 64°; C7-C9-O10-H21 56°; hydrogen bond O4-H···O8 1.96 Å | 1.67

**C#CC[C@H]1COC(=O)[C@H]1C(N)=O**

- 1: C2-C3-C4-C5 63°; C7-C9-C10-N11 -22°; C9-C10-N11-H20 5°; hydrogen bond N11-H···O8 1.98 Å | 0.00
- 2: C2-C3-C4-C5 -62°; C7-C9-C10-N11 -24°; C9-C10-N11-H20 10°; hydrogen bond N11-H···O8 1.98 Å | 0.29
- 3: C2-C3-C4-C5 -177°; C7-C9-C10-N11 -79°; C9-C10-N11-H20 18° | 2.74
- 4: C2-C3-C4-C5 64°; C7-C9-C10-N11 -69°; C9-C10-N11-H20 20° | 2.83
- 5: C2-C3-C4-C5 173°; C7-C9-C10-N11 9°; C9-C10-N11-H20 -174°; hydrogen bond N11-H···O8 2.03 Å | 4.53